Distorted molecules, calculated positions (bohr) and forces (hartree/bohr, ±0.00018). Atoms in the order of the SMILES, hydrogens last

## C/C(S)=C\CCO

Energy above the relaxed shape: 0.1726 hartree

Positions:
C1 1.624 -0.381 3.288
C2 -0.360 1.501 2.217
S3 -0.397 4.833 3.037
C4 -1.746 1.034 0.355
C5 -1.734 -1.574 -1.446
C6 -0.389 -1.732 -4.012
O7 2.129 -0.803 -3.309
H8 0.999 -0.347 4.900
H9 3.530 0.935 3.585
H10 1.985 -1.888 2.167
H11 1.842 4.864 4.147
H12 -2.972 2.406 -0.910
H13 -0.973 -3.139 -0.166
H14 -3.832 -2.108 -1.608
H15 -0.713 -3.631 -4.569
H16 -1.189 -0.140 -5.312
H17 2.321 0.460 -2.527

Forces:
C1 0.0776 0.1416 -0.1192
C2 0.0764 0.0282 0.0437
S3 -0.0028 -0.0144 0.0091
C4 -0.0844 -0.0489 -0.1810
C5 -0.0437 -0.0143 0.0654
C6 -0.0068 0.1214 0.0549
O7 -0.0173 -0.3108 -0.1976
H8 -0.0557 -0.0371 0.1832
H9 -0.0421 -0.0375 -0.0153
H10 0.0052 -0.0482 -0.0235
H11 0.0066 0.0011 0.0049
H12 0.0250 -0.0161 0.0424
H13 -0.0058 0.0183 -0.0207
H14 0.0266 0.0087 -0.0022
H15 0.0227 -0.0135 -0.0172
H16 0.0083 -0.0401 0.0129
H17 0.0101 0.2616 0.1601

## C#C[C@H](O)C(=O)Cc1ccc([N+](=O)[O-])cc1

Energy above the relaxed shape: 0.0369 hartree

Positions:
C1 2.251 -1.387 7.078
C2 0.923 0.025 5.884
C3 -0.719 1.686 4.385
O4 -1.673 3.701 5.801
C5 -2.901 0.127 3.270
O6 -5.047 0.755 3.732
C7 -2.253 -2.103 1.607
C8 -0.856 -1.259 -0.729
C9 1.755 -1.554 -0.928
C10 3.036 -0.728 -3.065
C11 1.659 0.400 -4.984
N12 2.997 1.271 -7.255
O13 5.283 0.955 -7.335
O14 1.739 2.257 -8.920
C15 -0.935 0.732 -4.843
C16 -2.184 -0.105 -2.695
H17 3.423 -2.597 8.168
H18 0.381 2.419 2.792
H19 -3.488 3.474 5.818
H20 -1.085 -3.405 2.694
H21 -4.550 -3.311 0.969
H22 2.792 -2.435 0.597
H23 5.052 -0.947 -3.262
H24 -1.924 1.622 -6.387
H25 -4.208 0.133 -2.544

Forces:
C1 0.0001 -0.0001 0.0001
C2 -0.0001 0.0000 -0.0002
C3 0.0006 0.0002 -0.0001
O4 0.0001 -0.0008 -0.0003
C5 -0.0082 -0.0035 -0.0022
O6 0.0013 0.0015 0.0011
C7 -0.0610 -0.0320 -0.0192
C8 -0.0054 -0.0022 -0.0005
C9 -0.0002 -0.0010 0.0010
C10 -0.0002 0.0004 -0.0002
C11 0.0006 -0.0002 0.0000
N12 0.0001 0.0000 0.0001
O13 -0.0003 0.0000 0.0000
O14 0.0001 0.0000 -0.0001
C15 -0.0004 0.0000 0.0008
C16 0.0006 0.0011 -0.0012
H17 0.0002 0.0000 0.0001
H18 0.0002 0.0001 -0.0001
H19 -0.0001 0.0000 0.0000
H20 -0.0037 -0.0028 -0.0009
H21 0.0756 0.0398 0.0219
H22 0.0001 0.0000 -0.0001
H23 -0.0001 0.0000 0.0001
H24 -0.0001 -0.0001 0.0000
H25 0.0000 -0.0004 0.0001

## CC(=O)C[C@H]1C(=O)OC[C@@H]1Oc1ccccc1

Energy above the relaxed shape: 0.0618 hartree

Positions:
C1 -6.193 6.054 -1.164
C2 -4.804 3.630 -0.551
O3 -4.917 1.727 -1.963
C4 -3.386 3.355 1.860
C5 -2.336 0.664 2.353
C6 -4.557 -1.141 2.573
O7 -6.531 -0.878 3.877
O8 -4.098 -3.253 1.214
C9 -1.926 -2.887 -0.265
C10 -0.653 -0.344 0.542
O11 1.665 -0.944 1.854
C12 3.699 -1.670 0.352
C13 6.042 -2.157 1.776
C14 8.033 -2.916 0.465
C15 8.197 -3.260 -2.211
C16 5.858 -2.872 -3.529
C17 3.570 -2.016 -2.169
H18 -7.732 6.169 0.032
H19 -4.752 7.536 -0.886
H20 -6.730 6.087 -3.171
H21 -4.584 4.073 3.263
H22 -1.855 4.636 1.827
H23 -1.416 0.563 4.361
H24 -0.736 -4.324 -0.180
H25 -2.475 -2.673 -2.259
H26 -0.145 0.858 -1.091
H27 5.935 -1.834 3.829
H28 9.791 -3.325 1.422
H29 9.830 -3.900 -3.211
H30 5.882 -3.106 -5.510
H31 1.845 -1.605 -3.381

Forces:
C1 0.0578 -0.0086 -0.0318
C2 -0.0129 -0.0586 -0.0423
O3 0.0005 0.0417 0.0215
C4 0.0144 -0.0151 -0.0101
C5 -0.0522 0.0433 0.0795
C6 -0.0671 -0.0060 0.0401
O7 0.0714 -0.0055 -0.0465
O8 -0.0055 0.0085 0.0132
C9 -0.0383 0.0792 -0.0429
C10 0.0517 -0.0451 -0.0397
O11 0.0172 0.0023 -0.0107
C12 0.0080 0.0001 0.0528
C13 -0.0783 0.0225 -0.0010
C14 0.0689 -0.0202 -0.0277
C15 -0.0807 0.0125 0.0004
C16 0.0165 0.0121 0.0534
C17 0.0186 -0.0112 -0.0681
H18 -0.0316 0.0109 0.0252
H19 -0.0149 0.0026 0.0045
H20 -0.0013 -0.0040 0.0101
H21 -0.0176 0.0019 0.0297
H22 0.0216 0.0177 -0.0016
H23 -0.0149 0.0070 -0.0364
H24 0.0521 -0.0670 0.0143
H25 -0.0051 -0.0025 0.0058
H26 -0.0093 -0.0048 0.0093
H27 0.0059 -0.0048 -0.0139
H28 0.0004 0.0018 0.0078
H29 0.0076 -0.0010 0.0015
H30 -0.0078 -0.0015 -0.0183
H31 0.0248 -0.0083 0.0218

## CC/C=C\OC[S@](C)=O

Energy above the relaxed shape: 0.3403 hartree

Positions:
C1 -0.841 -4.983 1.997
C2 -2.750 -2.221 2.122
C3 -2.954 -1.585 -0.331
C4 -2.485 0.910 -1.013
O5 -1.257 2.393 0.068
C6 0.646 4.168 -1.383
S7 2.519 2.802 -3.077
C8 3.989 2.032 -0.478
O9 4.008 4.542 -4.354
H10 -0.634 -5.645 3.736
H11 1.017 -4.724 1.167
H12 -1.842 -6.594 1.334
H13 -1.131 -1.148 3.310
H14 -4.317 -2.878 3.264
H15 -4.748 -3.050 -1.233
H16 -3.386 1.321 -2.695
H17 0.707 5.563 0.112
H18 -1.162 4.955 -2.571
H19 3.604 0.242 0.926
H20 6.182 1.183 -0.975
H21 4.436 3.327 0.577

Forces:
C1 -0.0373 0.0460 -0.0379
C2 0.1341 -0.0895 0.1221
C3 -0.0905 0.0278 -0.0839
C4 -0.1249 -0.1995 -0.1154
O5 0.1563 0.1478 0.1278
C6 -0.2874 0.1194 0.0805
S7 0.0312 -0.1618 -0.0890
C8 0.1081 -0.2553 -0.0052
O9 0.0656 0.0848 -0.0615
H10 0.0190 -0.0146 0.0901
H11 -0.0055 0.0051 -0.0076
H12 -0.0114 -0.0072 -0.0317
H13 -0.0504 -0.0084 -0.0234
H14 -0.0042 0.0091 -0.0016
H15 0.0583 0.0572 0.0085
H16 -0.0121 0.0211 -0.0474
H17 0.0309 0.0036 -0.0026
H18 0.0506 -0.0020 0.0088
H19 -0.0136 0.0428 -0.0429
H20 -0.0558 0.0231 0.0008
H21 0.0389 0.1507 0.1112